**Deprotonation enthalpies (computed, gas phase, 298.15 K, machine-learned potential, ±0.4 kcal/mol)**

**CCSCC(N)=O**

| ion formed | atom | deprotonation enthalpy (kcal/mol) |
| --- | --- | --- |
| CCSCC([NH-])=O | N | 356.7 |
| CCS[CH-]C(N)=O | C | 361.5 |

**CCSCC=O**

| ion formed | atom | deprotonation enthalpy (kcal/mol) |
| --- | --- | --- |
| CCS[CH-]C=O | C | 352.3 |